## Electron affinities of radicals (computed, isolated molecules, 298.15 K, ±2 kJ/mol)

radical,anion,electron affinity (kJ/mol)
CC[N]Cc1cocn1,CC[N-]Cc1cocn1,115